Reaction thermochemistry, computed (gas phase, 298.15 K, from a machine-learned potential, ±0.03 eV)

reaction	type	reaction enthalpy (eV)
CC(=O)NC(CCOC(C)=O)CC(F)(F)F + O (water) -> CC(=O)NC(CCO)CC(F)(F)F + CC(=O)O (acetic acid)	hydrolysis of the C(=O)-O bond	0.136
C#CCCC(=O)NCC(F)(F)F + C (methane) -> C#CCCC(=O)NCC + FC(F)F (fluoroform)	exchange of groups with methane	0.309
C#Cc1ccc(O)nn1 + ClCl (chlorine) -> C#Cc1nnc(O)cc1Cl + Cl (hydrogen chloride)	chlorination of the aromatic ring	-1.177
CC(=O)CCSCB(O)O + ClCl (chlorine) -> O=C(CCl)CCSCB(O)O + Cl (hydrogen chloride)	chlorination of a saturated carbon	-0.975
CCc1ccc2cccc(NC(C)=O)c2c1 + C (methane) -> CC (ethane) + CCc1ccc2cccc(NC=O)c2c1	exchange of groups with methane	0.372
Nc1ccc(C2CCC(c3ccccc3)C2)cc1 + ClCl (chlorine) -> Nc1ccc(C2CCC(c3ccccc3)C2Cl)cc1 + Cl (hydrogen chloride)	chlorination of a saturated carbon	-1.385
COOCCCCS + C (methane) -> CCCS + CCOOC	exchange of groups with methane	0.124
CSc1ccc(SC)s1 + O[N+](=O)[O-] (nitric acid) -> CSc1cc([N+](=O)[O-])c(SC)s1 + O (water)	nitration of the aromatic ring with nitric acid	-1.144
CS(=O)(=O)c1cccc(C(N)=O)c1 + C (methane) -> Cc1cccc(S(C)(=O)=O)c1 + NC=O (formamide)	exchange of groups with methane	0.337
C#Cc1cccnc1C(N)=O + ClCl (chlorine) -> C#Cc1ccc(Cl)nc1C(N)=O + Cl (hydrogen chloride)	chlorination of the aromatic ring	-1.311
C[Si](C)(C)CC=C=Cc1ccncc1 + BrBr (bromine) -> C[Si](C)(C)CC=C(Br)C(Br)c1ccncc1	addition of bromine to the C=C bond	-1.573
CC(=O)CC(OC(C)=O)C(C)(C)C + [H][H] (hydrogen) -> CC(=O)OC(CC(C)O)C(C)(C)C	hydrogenation of the C=O bond	-0.584